Geometry and vibrations, computed (isolated molecules, Å, at the energy minimum)

Cc1cccc([C@@H](O)OC(F)(F)F)c1, C9H9F3O2:

Frequencies (harmonic, cm-1): 16, 25, 34, 60, 120, 174, 197, 212, 287, 312, 357, 399, 420, 442, 479, 501, 532, 548, 632, 636, 671, 694, 714, 777, 819, 893, 913, 926, 952, 1001, 1016, 1020, 1044, 1067, 1107, 1121, 1187, 1195, 1202, 1270, 1279, 1294, 1309, 1321, 1346, 1414, 1420, 1442, 1467, 1498, 1505, 1528, 1639, 1659, 3042, 3099, 3110, 3132, 3176, 3193, 3201, 3208, 3806
Zero-point energy: 107.3 kcal/mol
Entropy at 298.15 K (vibrations below 60 cm^-1 counted as 60): 477.5 J/(mol K)
Rotational constants (GHz): 1.292, 0.390, 0.320

23
C9H9F3O2
C 1.7404 -0.2902 0.5184
F 3.4592 0.4450 -2.4276
H -0.0464 0.7550 -1.2686
F 4.2981 0.0074 -0.4924
C -0.3947 -0.8584 1.6883
H 2.1652 0.5582 1.0530
C -2.5409 -0.2580 0.7720
C -0.5360 0.3146 -0.4116
O 2.3076 -1.4193 1.0836
F 3.1375 1.7864 -0.7723
H -3.7402 0.5636 -1.4636
H -2.8500 2.0606 -1.2104
C -1.9279 0.3332 -0.3310
C -1.7810 -0.8463 1.7761
C 0.2318 -0.2825 0.5840
C -2.7421 0.9935 -1.4075
H 0.1992 -1.3138 2.4676
O 2.1051 -0.1793 -0.8705
H -2.2657 0.8840 -2.3798
H -3.6208 -0.2617 0.8422
C 3.2351 0.4971 -1.1260
H 1.8357 -2.1883 0.7497
H -2.2691 -1.3008 2.6265

C=C[C@@H]1N[C@@H]1/C=C\c1cocc1[C@@H](S)Nc1ccccc1, C17H18N2OS:

Frequencies (harmonic, cm-1): 15, 32, 37, 48, 69, 80, 82, 100, 115, 132, 172, 216, 223, 242, 256, 274, 289, 337, 358, 366, 400, 415, 476, 529, 543, 574, 579, 606, 618, 624, 640, 648, 678, 702, 715, 741, 766, 773, 790, 809, 826, 828, 833, 888, 891, 893, 904, 932, 942, 951, 965, 975, 994, 997, 1013, 1014, 1019, 1047, 1080, 1094, 1098, 1121, 1130, 1166, 1171, 1173, 1189, 1200, 1211, 1231, 1240, 1248, 1272, 1284, 1309, 1320, 1332, 1342, 1362, 1368, 1404, 1424, 1456, 1464, 1479, 1526, 1537, 1581, 1636, 1638, 1654, 1691, 1697, 2691, 3071, 3124, 3150, 3152, 3155, 3162, 3172, 3182, 3187, 3190, 3204, 3211, 3250, 3271, 3280, 3522, 3562
Zero-point energy: 196.8 kcal/mol
Entropy at 298.15 K (vibrations below 60 cm^-1 counted as 60): 606.6 J/(mol K)
Rotational constants (GHz): 0.360, 0.233, 0.187

39
C17H18N2OS
C 0.5723 1.5661 -2.1071
H -0.4904 3.3463 -2.9276
C 2.1890 -1.2201 4.2294
O 0.4160 3.5428 -1.0769
C 1.1161 2.7003 -0.2716
C 1.5932 -0.3118 0.8572
C -2.1830 0.0352 -1.7182
C 1.2512 1.4735 -0.8374
H 2.1959 -1.1306 1.2287
C 0.3776 -0.0057 1.6292
C 0.3800 0.0843 3.1263
C -3.3518 -1.1581 0.0331
S 1.9206 0.2335 -4.0108
H 2.0518 0.8709 4.2844
N -0.1368 -1.1086 2.4614
N -0.0190 -0.8096 -2.5084
C 0.0905 2.8307 -2.1840
C 1.6144 -0.0562 3.9315
C 1.9599 0.3180 -0.2664
C -2.3017 -2.0717 0.0907
H 1.4828 -0.7918 -4.7540
H -0.3823 -2.6379 -0.6759
H 1.7568 -2.1487 3.8839
H -2.1523 0.8633 -2.4105
C -3.2815 -0.1098 -0.8762
H -4.0875 0.6084 -0.9361
H -0.4027 0.7641 -3.8126
H -0.3549 0.6117 1.1236
H 1.4666 3.1110 0.6576
H -2.3326 -2.8956 0.7906
H 3.0940 -1.2582 4.8174
H 0.7836 -1.2897 -2.1273
H -4.2105 -1.2660 0.6798
C -1.2011 -1.9326 -0.7395
C 0.3619 0.4618 -3.0980
H 2.8390 -0.0278 -0.7981
H -1.1494 -1.0932 2.4417
C -1.1282 -0.8793 -1.6581
H -0.3477 0.7812 3.5284